**Reaction energies, computed (isolated molecules, 298.15 K, from a machine-learned potential, ±0.6 kcal/mol)**

| reaction | type | ΔH (kcal/mol) |
| --- | --- | --- |
| C=CCC(Cl)CC + O -> CCC(Cl)CCCO | addition of water to the C=C bond | -9.0 |
| C=CCC(Cl)CC + [H][H] -> CCCC(Cl)CC | hydrogenation of the C=C bond | -30.4 |
| C=CCC(Cl)CC + O -> C=CCC(O)CC + Cl | exchange of chlorine for hydroxyl | 4.2 |
| C=CCC(Cl)CC + Cl -> CCC(Cl)CCCCl | addition of hydrogen chloride to the C=C bond | -15.4 |
| C=CCC(Cl)CC + O -> CCC(Cl)CC(C)O | addition of water to the C=C bond | -13.3 |
| C=CCC(Cl)CC + Br -> CCC(Cl)CC(C)Br | addition of hydrogen bromide to the C=C bond | -19.8 |
| C=CCC(Cl)CC -> C=CC=CCC + Cl | loss of hydrogen chloride | 11.8 |
| C=CCC(Cl)CC + ClCl -> C=CCC(Cl)CCCl + Cl | chlorination of a saturated carbon | -28.9 |
| CC(C)C1CCN(O)C1 + ClCl -> CC(CCl)C1CCN(O)C1 + Cl | chlorination of a saturated carbon | -28.8 |
| CC(C)C1CCN(O)C1 + C -> CC1CCN(O)C1 + CCC | exchange of groups with methane | 4.6 |
| CC(C)C1CCN(O)C1 + ClCl -> CC(C)C1CC(Cl)N(O)C1 + Cl | chlorination of a saturated carbon | -33.0 |
| CCc1cncnc1C + ClCl -> CCc1cncnc1CCl + Cl | chlorination of a saturated carbon | -25.7 |
| CCc1cncnc1C + O[N+](=O)[O-] -> CCc1cnc([N+](=O)[O-])nc1C + O | nitration of the aromatic ring with nitric acid | -26.0 |
| CCc1cncnc1C + ClCl -> CCc1c(C)ncnc1Cl + Cl | chlorination of the aromatic ring | -31.3 |
| CCc1cncnc1C + C -> CC + Cc1cncnc1C | exchange of groups with methane | 2.0 |
| CCc1cncnc1C + ClCl -> Cc1ncncc1C(C)Cl + Cl | chlorination of a saturated carbon | -28.4 |
| CCc1cncnc1C + O[N+](=O)[O-] -> CCc1c(C)ncnc1[N+](=O)[O-] + O | nitration of the aromatic ring with nitric acid | -26.5 |
| CCc1cncnc1C + ClCl -> CCc1cnc(Cl)nc1C + Cl | chlorination of the aromatic ring | -30.2 |
| O=C(CO)C(O)O -> O=CC(=O)C(O)O + [H][H] | loss of hydrogen from the alcohol | 25.3 |
| O=C(CO)C(O)O + ClCl -> O=C(CO)C(O)(O)Cl + Cl | chlorination of a saturated carbon | -33.4 |
| O=C(CO)C(O)O + [H][H] -> OCC(O)C(O)O | hydrogenation of the C=O bond | -18.5 |
| O=C(CO)C(O)O + C -> CC(=O)C(O)O + CO | exchange of groups with methane | 4.9 |
| O=C(CO)C(O)O + ClCl -> O=C(C(O)O)C(O)Cl + Cl | chlorination of a saturated carbon | -30.9 |
| O=C(CO)C(O)O -> O=C(O)C(=O)CO + [H][H] | loss of hydrogen from the alcohol | 6.3 |
| O=C(CO)C(O)O + O -> OCC(O)(O)C(O)O | hydration of the carbonyl group | -10.1 |
| O=C(CO)C(O)O + C#N -> N#CC(O)(CO)C(O)O | addition of hydrogen cyanide to the carbonyl group | -14.1 |
| CSCC(=O)N(C)CO + ClCl -> CN(CO)C(=O)CSCCl + Cl | chlorination of a saturated carbon | -25.2 |
| CSCC(=O)N(C)CO + C -> CC(=O)N(C)CO + CSC | exchange of groups with methane | 3.9 |
| CSCC(=O)N(C)CO + OO -> CN(CO)C(=O)CS(C)=O + O | oxidation of the sulfur atom with hydrogen peroxide | -55.4 |
| CSCC(=O)N(C)CO + O -> CNCO + CSCC(=O)O | hydrolysis of the C(=O)-N bond | 8.6 |
| CSCC(=O)N(C)CO + C -> CCSC + CN(C=O)CO | exchange of groups with methane | 8.3 |
| CSCC(=O)N(C)CO -> CSCC(=O)N(C)C=O + [H][H] | loss of hydrogen from the alcohol | 9.8 |
| CSCC(=O)N(C)CO + ClCl -> CSC(Cl)C(=O)N(C)CO + Cl | chlorination of a saturated carbon | -23.9 |
| NCN1CC1B(O)O + ClCl -> NCN1CC1(Cl)B(O)O + Cl | chlorination of a saturated carbon | -28.4 |
| NCN1CC1B(O)O + ClCl -> NCN1C(Cl)C1B(O)O + Cl | chlorination of a saturated carbon | -29.4 |
| SC1CCCCS1 + ClCl -> SC1CCC(Cl)CS1 + Cl | chlorination of a saturated carbon | -31.6 |
| SC1CCCCS1 + ClCl -> SC1CCCC(Cl)S1 + Cl | chlorination of a saturated carbon | -29.8 |
| SC1CCCCS1 + OO -> O=S1CCCCC1S + O | oxidation of the sulfur atom with hydrogen peroxide | -53.4 |
| COCC(Cl)Cl + C -> CCOC + ClCCl | exchange of groups with methane | 4.8 |
| COCC(Cl)Cl + ClCl -> ClCOCC(Cl)Cl + Cl | chlorination of a saturated carbon | -31.7 |
| COCC(Cl)Cl + O -> COCC(O)Cl + Cl | exchange of chlorine for hydroxyl | -2.1 |
| COCC(Cl)Cl + C -> CC(Cl)Cl + COC | exchange of groups with methane | 3.4 |
| COCC(Cl)Cl + ClCl -> COC(Cl)C(Cl)Cl + Cl | chlorination of a saturated carbon | -30.9 |
| COCC(Cl)Cl -> COC=CCl + Cl | loss of hydrogen chloride | 10.3 |